Calculated proton affinities (gas phase, 298.15 K, machine-learned potential, ±0.5 kcal/mol):

CC(=O)N(C)CC=O

| ion formed | atom | proton affinity (kcal/mol) |
| --- | --- | --- |
| CC(=[OH+])N(C)CC=O | O | 215.4 |

CN(C)NC(C(=O)O)C(C)(C)C

| ion formed | atom | proton affinity (kcal/mol) |
| --- | --- | --- |
| C[NH+](C)NC(C(=O)O)C(C)(C)C | N | 229.8 |
| CN(C)[NH2+]C(C(=O)O)C(C)(C)C | N | 225.8 |